**Reaction enthalpies from bond strengths (computed, isolated molecules, 298.15 K, bond dissociation enthalpies in kJ/mol, machine-learned potential, ±2 kJ/mol)**

C=CC1CCCC(C)O1 + CCl → CC + C=CC1CCCC(Cl)O1
Broken: C-C in C=CC1CCCC(C)O1 372.2, C-Cl in CCl 349.7
Formed: C-C in CC 376.5, C-Cl in C=CC1CCCC(Cl)O1 356.4
ΔH = 721.9 - 732.9 = -11.0 kJ/mol

CB(C)CCC(C)=O + Br → CC(=O)CCBr + CBC
Broken: C-B in CB(C)CCC(C)=O 423.2, Br-H in Br 364.7
Formed: C-Br in CC(=O)CCBr 295.9, B-H in CBC 434.2
ΔH = 787.9 - 730.1 = 57.8 kJ/mol

CC(C)CBC(=O)O + O → CC(C)CBO + O=CO
Broken: B-C in CC(C)CBC(=O)O 419.4, O-H in O 496.4
Formed: B-O in CC(C)CBO 630.9, C-H in O=CO 411.6
ΔH = 915.8 - 1042.5 = -126.7 kJ/mol

C=CC=CC(=O)CO + O → C=CO + C=CC(=O)CO
Broken: C-C in C=CC=CC(=O)CO 489.4, O-H in O 496.4
Formed: C-O in C=CO 458.8, C-H in C=CC(=O)CO 463.6
ΔH = 985.8 - 922.4 = 63.4 kJ/mol

S=C=NCCl + Cl → S=C=NC(Cl)Cl + [H][H]
Broken: C-H in S=C=NCCl 368.9, Cl-H in Cl 431.1
Formed: C-Cl in S=C=NC(Cl)Cl 283.5, H-H in [H][H] 435.4
ΔH = 800.0 - 718.9 = 81.1 kJ/mol

CSC1CN(O)CCO1 + ClCl → Cl + ON1CCOC(SCCl)C1
Broken: H-C in CSC1CN(O)CCO1 399.8, Cl-Cl in ClCl 242.0
Formed: H-Cl in Cl 431.1, C-Cl in ON1CCOC(SCCl)C1 327.6
ΔH = 641.8 - 758.7 = -116.9 kJ/mol